Reaction enthalpies from bond strengths, calculated (gas phase, 298.15 K, bond dissociation enthalpies in kJ/mol, from a machine-learned potential, ±2 kJ/mol)

CC(=O)CC(=O)NC[N+](=O)[O-] + ClCl → CC(=O)C(Cl)C(=O)NC[N+](=O)[O-] + Cl
Broken: C-H in CC(=O)CC(=O)NC[N+](=O)[O-] 383.2, Cl-Cl in ClCl 242.0
Formed: C-Cl in CC(=O)C(Cl)C(=O)NC[N+](=O)[O-] 289.9, H-Cl in Cl 431.1
ΔH = 625.2 - 721.0 = -95.8 kJ/mol